Calculated acidities (isolated molecules, 298.15 K, machine-learned potential, ±1.8 kJ/mol)

CC(C#N)CCCl

| ion formed | atom | deprotonation enthalpy (kJ/mol) |
| --- | --- | --- |
| C[C-](C#N)CCCl | C | 1541 |

c1nsc2c1CCCN2

| ion formed | atom | deprotonation enthalpy (kJ/mol) |
| --- | --- | --- |
| c1nsc2c1CCC[N-]2 | N | 1480 |

CC=C=CO

| ion formed | atom | deprotonation enthalpy (kJ/mol) |
| --- | --- | --- |
| CC=C=C[O-] | O | 1485 |